# Proton affinities (computed, isolated molecules, 298.15 K, from a machine-learned potential, ±1.8 kJ/mol)

## CC=NCCC

ion formed: atom, proton affinity (kJ/mol)
CC=[NH+]CCC: N, 946

## CCC(=O)C=CCF

CCC(=[OH+])C=CCF: O, 851